Calculated conformers (gas phase, atoms numbered as in the SMILES, hydrogens last, ±0.4 kJ/mol)

**C/N=C(/CSC)B(O)O**

| conformer | shape | energy above the lowest (kJ/mol) |
| --- | --- | --- |
| 1 | N2-C3-C4-S5 107°; C3-C4-S5-C6 -66°; N2-C3-B7-O8 -132°; C3-B7-O8-H18 1°; C3-B7-O9-H19 178° | 0.0 |
| 2 | N2-C3-C4-S5 105°; C3-C4-S5-C6 -66°; N2-C3-B7-O8 -128°; C3-B7-O8-H18 0°; C3-B7-O9-H19 -1° | 8.8 |
| 3 | N2-C3-C4-S5 126°; C3-C4-S5-C6 113°; N2-C3-B7-O8 129°; C3-B7-O8-H18 179°; C3-B7-O9-H19 -4° | 18.6 |

**C/N=C(\CSC)B(O)O**

| conformer | shape | energy above the lowest (kJ/mol) |
| --- | --- | --- |
| 1 | N2-C3-C4-S5 -108°; C3-C4-S5-C6 67°; N2-C3-B7-O8 8°; C3-B7-O8-H18 -1°; C3-B7-O9-H19 178°; hydrogen bond O8-H···N2 2.22 Å | 0.0 |
| 2 | N2-C3-C4-S5 124°; C3-C4-S5-C6 -58°; N2-C3-B7-O8 13°; C3-B7-O8-H18 -3°; C3-B7-O9-H19 10°; hydrogen bond O8-H···N2 2.19 Å | 5.0 |
| 3 | N2-C3-C4-S5 115°; C3-C4-S5-C6 169°; N2-C3-B7-O8 -168°; C3-B7-O8-H18 12°; C3-B7-O9-H19 -3°; hydrogen bond O9-H···N2 2.22 Å | 10.9 |

**C[C@@H]1CCN[C@@H](P(C)C)[C@@H](/C=N/[C@H]2C[C@H]2B(O)O)C1**

| conformer | shape | energy above the lowest (kJ/mol) |
| --- | --- | --- |
| 1 | N5-C6-P7-C8 -65°; C6-C10-C11-N12 -130°; C11-N12-C13-C14 143°; C14-C15-B16-O17 -126°; C15-B16-O17-H42 179°; hydrogen bond O18-H···N12 1.91 Å | 0.0 |
| 2 | N5-C6-P7-C8 -69°; C6-C10-C11-N12 -66°; C11-N12-C13-C14 146°; C14-C15-B16-O17 54°; C15-B16-O17-H42 8°; hydrogen bond O17-H···N12 1.90 Å | 7.9 |
| 3 | N5-C6-P7-C8 -81°; C6-C10-C11-N12 1°; C11-N12-C13-C14 145°; C14-C15-B16-O17 -141°; C15-B16-O17-H42 1°; hydrogen bond O18-H···N12 2.17 Å | 9.6 |
| 4 | N5-C6-P7-C8 -72°; C6-C10-C11-N12 129°; C11-N12-C13-C14 138°; C14-C15-B16-O17 55°; C15-B16-O17-H42 8°; hydrogen bond O17-H···N12 1.91 Å | 17.4 |
| 5 | N5-C6-P7-C8 28°; C6-C10-C11-N12 -69°; C11-N12-C13-C14 150°; C14-C15-B16-O17 53°; C15-B16-O17-H42 7°; hydrogen bond O17-H···N12 1.89 Å | 19.7 |

**C[C@@H]1CCN[C@H](P(C)C)[C@@H](/C=N\[C@H]2C[C@@H]2B(O)O)C1**

| conformer | shape | energy above the lowest (kJ/mol) |
| --- | --- | --- |
| 1 | N5-C6-P7-C8 57°; C6-C10-C11-N12 -162°; C11-N12-C13-C14 157°; C14-C15-B16-O17 153°; C15-B16-O17-H42 -1° | 0.0 |
| 2 | N5-C6-P7-C8 53°; C6-C10-C11-N12 -160°; C11-N12-C13-C14 154°; C14-C15-B16-O17 147°; C15-B16-O17-H42 -1° | 0.9 |
| 3 | N5-C6-P7-C8 50°; C6-C10-C11-N12 64°; C11-N12-C13-C14 171°; C14-C15-B16-O17 167°; C15-B16-O17-H42 1° | 12.7 |
| 4 | N5-C6-P7-C8 53°; C6-C10-C11-N12 -109°; C11-N12-C13-C14 150°; C14-C15-B16-O17 -34°; C15-B16-O17-H42 179° | 16.3 |
| 5 | N5-C6-P7-C8 -64°; C6-C10-C11-N12 -158°; C11-N12-C13-C14 156°; C14-C15-B16-O17 -29°; C15-B16-O17-H42 -179° | 20.8 |

**C=CC/C=C/C(=O)OCC(=O)OC**

| conformer | shape | energy above the lowest (kJ/mol) |
| --- | --- | --- |
| 1 | C1-C2-C3-C4 -11°; C2-C3-C4-C5 117°; C4-C5-C6-O7 -2°; C5-C6-O8-C9 -177°; C6-O8-C9-C10 73° | 0.0 |
| 2 | C1-C2-C3-C4 -118°; C2-C3-C4-C5 -117°; C4-C5-C6-O7 -1°; C5-C6-O8-C9 178°; C6-O8-C9-C10 -74° | 0.1 |
| 3 | C1-C2-C3-C4 117°; C2-C3-C4-C5 116°; C4-C5-C6-O7 -1°; C5-C6-O8-C9 177°; C6-O8-C9-C10 -74° | 0.2 |
| 4 | C1-C2-C3-C4 122°; C2-C3-C4-C5 -122°; C4-C5-C6-O7 0°; C5-C6-O8-C9 -176°; C6-O8-C9-C10 73° | 1.1 |
| 5 | C1-C2-C3-C4 -116°; C2-C3-C4-C5 9°; C4-C5-C6-O7 177°; C5-C6-O8-C9 177°; C6-O8-C9-C10 -73° | 1.8 |

**O/N=C/[C@@H]1c2ncsc2C[C@]1(Cl)Br**

| conformer | shape | energy above the lowest (kJ/mol) |
| --- | --- | --- |
| 1 | H14-O1-N2-C3 -180°; N2-C3-C4-C5 -135° | 0.0 |
| 2 | H14-O1-N2-C3 -180°; N2-C3-C4-C5 -124° | 2.1 |
| 3 | H14-O1-N2-C3 178°; N2-C3-C4-C5 14° | 2.9 |
| 4 | H14-O1-N2-C3 179°; N2-C3-C4-C5 2° | 10.4 |